One bond to hydrogen stretched or pressed, calculated positions (Å) and forces (eV/Å, ±0.009). Atoms in the order of the SMILES, hydrogens last

molecule,bond,relaxed length (Å),length (Å),"force on H, away from its neighbour (eV/Å)",energy above the relaxed shape (eV)
CC[C@H](Nc1ccc(C)cc1)C(=O)O,C1–H16,1.09,1.31,-3.89,0.52
C=C[C@H](OC/C=C\S)C1CC1,C11–H24,1.08,1.41,-4.70,1.03

CC[C@H](Nc1ccc(C)cc1)C(=O)O

atom,x (Å),y (Å),z (Å),Fx (eV/Å),Fy (eV/Å),Fz (eV/Å)
C1,2.25,2.75,-0.95,1.58,-2.40,1.48
C2,1.33,2.22,-2.03,0.11,-0.21,0.12
C3,0.22,1.32,-1.48,0.03,-0.03,0.04
N4,0.78,0.08,-0.96,-0.02,-0.03,-0.03
C5,0.11,-0.56,0.11,-0.02,0.00,0.00
C6,-1.26,-0.45,0.29,0.01,0.03,-0.03
C7,-1.88,-1.13,1.33,-0.01,-0.01,0.01
C8,-1.17,-1.94,2.21,0.00,-0.01,0.01
C9,-1.85,-2.69,3.31,-0.01,0.02,0.02
C10,0.21,-2.04,2.01,-0.01,-0.01,0.01
C11,0.85,-1.37,0.98,0.01,0.03,-0.03
C12,-0.78,1.04,-2.60,0.00,0.01,-0.02
O13,-1.56,1.87,-2.99,0.00,0.01,0.00
O14,-0.68,-0.18,-3.15,0.00,-0.01,0.00
H15,1.69,3.32,-0.21,0.08,-0.16,0.12
H16,2.90,1.80,-0.32,-1.89,2.87,-1.83
H17,3.00,3.42,-1.38,0.12,-0.17,0.09
H18,0.84,3.04,-2.55,0.01,0.06,0.02
H19,1.90,1.66,-2.78,0.00,0.01,-0.01
H20,-0.32,1.86,-0.71,-0.01,0.01,0.01
H21,1.77,0.15,-0.79,0.00,0.03,0.00
H22,-1.86,0.16,-0.37,0.01,-0.01,0.01
H23,-2.95,-1.03,1.46,0.00,0.00,0.00
H24,-2.76,-2.18,3.63,0.02,-0.01,-0.01
H25,-1.20,-2.80,4.18,-0.01,0.00,-0.01
H26,-2.13,-3.70,2.99,0.00,0.00,0.00
H27,0.80,-2.65,2.69,0.01,0.00,0.00
H28,1.92,-1.46,0.85,0.00,0.00,0.00
H29,-0.01,-0.65,-2.62,0.00,0.00,0.01

C=C[C@H](OC/C=C\S)C1CC1

atom,x (Å),y (Å),z (Å),Fx (eV/Å),Fy (eV/Å),Fz (eV/Å)
C1,-2.91,-0.21,-0.58,0.01,0.01,0.03
C2,-1.74,-0.55,-1.11,0.01,-0.02,0.00
C3,-0.42,-0.29,-0.44,-0.08,0.06,-0.02
O4,0.28,0.60,-1.31,0.01,-0.03,0.01
C5,1.54,1.04,-0.82,-0.01,0.01,-0.01
C6,1.50,1.78,0.49,0.04,0.00,0.01
C7,0.61,2.71,0.85,-0.01,0.03,0.01
S8,-0.79,3.30,-0.02,0.00,-0.01,0.00
C9,0.34,-1.57,-0.21,0.06,0.17,0.14
C10,-0.09,-2.43,0.95,0.03,0.16,0.14
C11,1.22,-1.70,1.00,0.07,3.19,2.43
H12,-3.84,-0.43,-1.08,-0.02,0.00,-0.01
H13,-2.96,0.31,0.37,0.00,-0.01,-0.02
H14,-1.69,-1.05,-2.07,0.00,0.00,-0.01
H15,-0.60,0.20,0.52,0.02,-0.03,-0.01
H16,1.92,1.69,-1.61,-0.01,0.00,0.01
H17,2.22,0.19,-0.73,0.01,-0.01,0.01
H18,2.29,1.57,1.19,-0.01,0.01,-0.03
H19,0.71,3.19,1.82,0.00,0.00,-0.01
H20,-0.71,2.42,-1.03,0.00,0.00,0.00
H21,0.65,-2.08,-1.11,0.05,0.02,0.00
H22,-0.90,-2.06,1.56,-0.01,-0.01,-0.02
H23,-0.07,-3.50,0.81,0.02,-0.04,0.04
H24,1.31,-0.59,1.86,-0.25,-3.72,-2.86
H25,2.13,-2.28,0.91,0.08,0.19,0.17